**Conformers of C=C[C@H](CO)OC/C=C\N(C)C (computed, isolated molecules, atoms numbered as in the SMILES, hydrogens last, from a machine-learned potential, ±0.1 kcal/mol)**

{"conformer": "1", "shape": "C1-C2-C3-C4 -116°; C2-C3-C4-O5 -179°; C3-C4-O5-H19 50°; C2-C3-O6-C7 -70°; C3-O6-C7-C8 -176°; hydrogen bond O5-H···O6 2.24 Å", "energy_above_the_lowest_kcal_per_mol": 0.00}
{"conformer": "2", "shape": "C1-C2-C3-C4 -122°; C2-C3-C4-O5 -64°; C3-C4-O5-H19 -51°; C2-C3-O6-C7 -68°; C3-O6-C7-C8 178°", "energy_above_the_lowest_kcal_per_mol": 0.68}
{"conformer": "3", "shape": "C1-C2-C3-C4 -123°; C2-C3-C4-O5 -63°; C3-C4-O5-H19 -52°; C2-C3-O6-C7 -67°; C3-O6-C7-C8 -177°", "energy_above_the_lowest_kcal_per_mol": 0.75}
{"conformer": "4", "shape": "C1-C2-C3-C4 -5°; C2-C3-C4-O5 -179°; C3-C4-O5-H19 49°; C2-C3-O6-C7 -77°; C3-O6-C7-C8 -169°; hydrogen bond O5-H···O6 2.21 Å", "energy_above_the_lowest_kcal_per_mol": 1.03}
{"conformer": "5", "shape": "C1-C2-C3-C4 -7°; C2-C3-C4-O5 175°; C3-C4-O5-H19 -37°; C2-C3-O6-C7 -158°; C3-O6-C7-C8 63°", "energy_above_the_lowest_kcal_per_mol": 1.85}